**Conformers, computed (gas phase, atoms numbered as in the SMILES, hydrogens last, ±0.4 kJ/mol)**

**O=CN1CCC[C@H]1S(=O)(=O)[C@H]1CCC[C@@H]2NC[C@@H]12**

conformer: shape | energy above the lowest (kJ/mol)
1: O1-C2-N3-C4 171°; C6-C7-S8-O9 -69°; C7-S8-C11-C12 145°; S8 on C11 axial; N16 on C15 equatorial; C17 on C18 equatorial | 0.0
2: O1-C2-N3-C4 -10°; C6-C7-S8-O9 -69°; C7-S8-C11-C12 68°; S8 on C11 axial; N16 on C15 equatorial; C17 on C18 equatorial | 8.5
3: O1-C2-N3-C4 -7°; C6-C7-S8-O9 172°; C7-S8-C11-C12 71°; S8 on C11 axial; N16 on C15 equatorial; C17 on C18 equatorial | 13.3
4: O1-C2-N3-C4 -2°; C6-C7-S8-O9 23°; C7-S8-C11-C12 63°; S8 on C11 axial; N16 on C15 equatorial; C17 on C18 equatorial | 17.1
5: O1-C2-N3-C4 175°; C6-C7-S8-O9 73°; C7-S8-C11-C12 63° | 18.8

**N#Cc1ccc(C(=S)Cc2ccncc2)cc1**

1: C5-C6-C7-S8 12°; C6-C7-C9-C10 63°; C7-C9-C10-C11 39° | 0.0
2: C5-C6-C7-S8 162°; C6-C7-C9-C10 -62°; C7-C9-C10-C11 135° | 0.1
3: C5-C6-C7-S8 -24°; C6-C7-C9-C10 -67°; C7-C9-C10-C11 119° | 0.9
4: C5-C6-C7-S8 -148°; C6-C7-C9-C10 72°; C7-C9-C10-C11 -103° | 1.5
5: C5-C6-C7-S8 -33°; C6-C7-C9-C10 -73°; C7-C9-C10-C11 -80° | 1.7

**C=CCOC(C)=O**

1: C1-C2-C3-O4 -118°; C2-C3-O4-C5 -80°; C3-O4-C5-C6 180° | 0.0
2: C1-C2-C3-O4 -124°; C2-C3-O4-C5 -179°; C3-O4-C5-C6 -180° | 0.7
3: C1-C2-C3-O4 0°; C2-C3-O4-C5 -180°; C3-O4-C5-C6 180° | 0.7
4: C1-C2-C3-O4 -120°; C2-C3-O4-C5 86°; C3-O4-C5-C6 -175° | 1.3

**CC(=O)[C@@H]1CC[C@H](C#N)CC1**

1: C1-C2-C4-C5 179°; C2 on C4 equatorial; C8 on C7 axial | 0.0
2: C1-C2-C4-C5 44°; C2 on C4 equatorial; C8 on C7 axial | 0.6
3: C1-C2-C4-C5 174°; C2 on C4 axial; C8 on C7 equatorial | 1.0
4: C1-C2-C4-C5 -161°; C2 on C4 axial; C8 on C7 equatorial | 3.6
5: C1-C2-C4-C5 -171° | 21.4

**C[C@H](/C(=N/O)n1nnc(NO)n1)c1cnno1**

1: C1-C2-C3-N4 -15°; C3-N4-O5-H22 3°; C2-C3-N6-N7 -9°; N8-C9-N10-O11 -150°; C9-N10-O11-H24 -118°; hydrogen bond O5-H···N12 1.79 Å | 0.0
2: C1-C2-C3-N4 -14°; C3-N4-O5-H22 5°; C2-C3-N6-N7 -13°; N8-C9-N10-O11 -150°; C9-N10-O11-H24 -117°; hydrogen bond O5-H···N12 1.79 Å | 0.5
3: C1-C2-C3-N4 -14°; C3-N4-O5-H22 1°; C2-C3-N6-N7 177°; N8-C9-N10-O11 47°; C9-N10-O11-H24 -112°; hydrogen bond O5-H···N7 1.79 Å | 2.9
4: C1-C2-C3-N4 -4°; C3-N4-O5-H22 -178°; C2-C3-N6-N7 134°; N8-C9-N10-O11 -144°; C9-N10-O11-H24 -117° | 4.5
5: C1-C2-C3-N4 -4°; C3-N4-O5-H22 -178°; C2-C3-N6-N7 -41°; N8-C9-N10-O11 51°; C9-N10-O11-H24 -112° | 7.2

**C[C@H](/C(=N\O)n1nnc(NO)n1)c1cnno1**

1: C1-C2-C3-N4 97°; C3-N4-O5-H22 177°; C2-C3-N6-N7 22°; N8-C9-N10-O11 51°; C9-N10-O11-H24 -110° | 0.0
2: C1-C2-C3-N4 -73°; C3-N4-O5-H22 -176°; C2-C3-N6-N7 -3°; N8-C9-N10-O11 -144°; C9-N10-O11-H24 -111° | 0.6
3: C1-C2-C3-N4 -73°; C3-N4-O5-H22 -175°; C2-C3-N6-N7 3°; N8-C9-N10-O11 146°; C9-N10-O11-H24 111° | 1.0
4: C1-C2-C3-N4 -63°; C3-N4-O5-H22 -180°; C2-C3-N6-N7 0°; N8-C9-N10-O11 -50°; C9-N10-O11-H24 111° | 5.1
5: C1-C2-C3-N4 -69°; C3-N4-O5-H22 -178°; C2-C3-N6-N7 2°; N8-C9-N10-O11 -49°; C9-N10-O11-H24 111° | 5.8